Bond dissociation enthalpies of CCc1cccc(NC(C)=O)c1, computed (isolated molecules, 298.15 K, from a machine-learned potential, ±2 kJ/mol)

| bond | radicals formed | bond dissociation enthalpy (kJ/mol) |
| --- | --- | --- |
| C-C | [CH3] + [CH2]c1cccc(NC(C)=O)c1 | 325 |
| C-C | [CH2]C + CC(=O)Nc1c[c]ccc1 | 428 |
| C-N | CCc1c[c]ccc1 + CC([NH])=O | 459 |
| C-N | CCc1cccc([NH])c1 + C[C]=O | 347 |
| C-C | CCc1cccc(N[C]=O)c1 + [CH3] | 367 |
| C-H | [CH2]Cc1cccc(NC(C)=O)c1 + [H] | 426 |
| C-H | C[CH]c1cccc(NC(C)=O)c1 + [H] | 365 |
| C-H | CCc1[c]ccc(NC(C)=O)c1 + [H] | 474 |
| C-H | CCc1c[c]cc(NC(C)=O)c1 + [H] | 471 |
| C-H | CCc1cc[c]c(NC(C)=O)c1 + [H] | 474 |
| N-H | CCc1cccc([N]C(C)=O)c1 + [H] | 401 |
| C-H | [CH2]C(=O)Nc1cccc(CC)c1 + [H] | 410 |
| C-H | CCc1[c]c(NC(C)=O)ccc1 + [H] | 473 |